## Geometry and vibrations (calculated, gas phase, Å, at the energy minimum)

### CN(C)c1cnnc(OCC2CCCCCC2)c1, C14H23N3O

41
CN(C)c1cnnc(OCC2CCCCCC2)c1 C14H23N3O
H -4.502 1.040 -2.852
H 1.041 1.290 3.544
H 3.622 -0.697 1.175
C 3.037 -0.946 3.807
H -0.490 -0.555 -2.610
H -4.465 -0.840 -4.682
O -0.380 -0.032 -0.146
H 3.017 -1.796 3.120
H -0.270 0.152 3.706
C 0.772 0.242 3.388
H 1.039 -1.127 1.733
H 4.825 0.075 3.210
C -3.584 0.792 -2.341
H -1.493 -1.871 -4.543
H 1.101 -1.597 4.452
N -3.584 1.074 -1.056
C -2.486 0.208 -3.029
H 3.629 -1.271 4.665
H 1.917 0.674 0.154
N -2.525 -0.023 -4.381
H 1.671 -0.170 5.279
H 3.510 1.160 3.594
C -3.812 -0.043 -5.051
H -0.648 1.379 1.345
C 3.747 0.212 3.103
H -3.644 -0.195 -6.113
C 2.020 0.732 1.239
C -1.466 0.250 -0.886
H -1.271 -0.229 1.706
C -1.484 -0.854 -4.950
N -2.508 0.811 -0.299
C 3.432 0.290 1.610
H 1.889 1.785 1.509
H -4.324 0.909 -4.931
H -0.505 -0.417 -4.763
C 0.879 -0.054 1.887
C 1.619 -0.648 4.298
H -1.627 -0.906 -6.025
C -0.444 0.311 1.244
C -1.389 -0.089 -2.241
H 4.134 0.975 1.131

Vibrational wavenumbers, cm⁻¹: 26, 28, 47, 66, 102, 118, 132, 148, 158, 175, 184, 212, 216, 250, 271, 304, 315, 343, 380, 409, 432, 459, 476, 506, 533, 548, 565, 664, 673, 741, 749, 753, 776, 833, 852, 862, 880, 885, 900, 915, 959, 977, 1003, 1022, 1036, 1045, 1055, 1066, 1088, 1096, 1112, 1132, 1145, 1151, 1156, 1162, 1187, 1211, 1229, 1236, 1264, 1266, 1284, 1294, 1304, 1311, 1315, 1328, 1355, 1374, 1388, 1391, 1398, 1402, 1405, 1409, 1422, 1447, 1452, 1480, 1487, 1489, 1493, 1497, 1498, 1499, 1508, 1511, 1514, 1516, 1521, 1543, 1579, 1644, 2996, 3004, 3006, 3012, 3015, 3020, 3020, 3025, 3032, 3043, 3052, 3061, 3064, 3070, 3079, 3082, 3092, 3096, 3103, 3141, 3149, 3216, 3234
Zero-point energy: 952.0 kJ/mol
Entropy at 298.15 K (vibrations below 60 cm^-1 counted as 60): 568.9 J/(mol K)
Rotational constants (GHz): 1.119, 0.148, 0.136

### CCCC(=S)c1ccc(Cl)cc1, C10H11ClS

23
CCCC(=S)c1ccc(Cl)cc1 C10H11ClS
C 3.062 0.116 -1.390
C -1.961 -0.873 0.437
H 1.450 0.129 -2.798
H 3.831 -0.050 -2.130
H -1.022 -1.264 0.831
Cl 5.065 0.110 0.420
C 2.437 0.441 0.922
H -3.191 -1.878 1.910
C 0.726 0.427 -0.806
C -0.693 0.536 -1.215
H 0.364 0.695 1.306
C -3.027 -0.874 1.522
C 3.406 0.232 -0.047
H -2.257 -1.532 -0.381
C 1.732 0.215 -1.758
H -3.976 -0.504 1.135
H -1.467 1.217 0.670
C 1.105 0.533 0.538
S -1.151 0.606 -2.782
H -2.675 0.892 -0.566
H -2.736 -0.236 2.357
H 2.721 0.529 1.960
C -1.743 0.532 -0.135

Vibrational wavenumbers, cm⁻¹: 15, 54, 72, 97, 157, 177, 243, 268, 285, 291, 348, 413, 422, 463, 481, 586, 639, 651, 730, 754, 766, 836, 855, 874, 906, 969, 973, 1000, 1031, 1061, 1104, 1118, 1124, 1133, 1200, 1209, 1242, 1298, 1301, 1317, 1330, 1350, 1380, 1418, 1432, 1496, 1503, 1507, 1517, 1528, 1608, 1633, 3036, 3038, 3048, 3079, 3108, 3117, 3120, 3201, 3206, 3215, 3220
Zero-point energy: 481.8 kJ/mol
Entropy at 298.15 K (vibrations below 60 cm^-1 counted as 60): 460.2 J/(mol K)
Rotational constants (GHz): 1.252, 0.347, 0.282

### NS(=O)(=O)c1nc(OCCl)c(B(O)O)o1, C4H6BClN2O6S

21
NS(=O)(=O)c1nc(OCCl)c(B(O)O)o1 C4H6BClN2O6S
O 2.276 -3.014 0.481
H -2.424 0.251 2.105
O 2.162 2.097 -1.778
N -0.485 -0.678 1.002
Cl -3.456 1.019 0.146
C 0.642 0.873 -0.202
N 0.674 -3.347 -1.331
O -0.098 -3.617 0.980
H 1.334 -2.931 -1.971
C 0.463 -1.216 0.303
C -0.365 0.650 0.688
B 1.144 2.169 -0.889
O 1.189 -0.374 -0.440
H -0.167 3.281 0.032
H -0.286 -3.359 -1.640
H 2.384 2.957 -2.140
S 0.885 -2.939 0.221
H -2.854 2.001 2.194
O -1.137 1.611 1.246
O 0.552 3.358 -0.600
C -2.434 1.207 1.593

Vibrational wavenumbers, cm⁻¹: 5, 24, 47, 66, 82, 98, 135, 157, 225, 254, 265, 316, 335, 347, 382, 419, 464, 476, 504, 523, 551, 580, 598, 617, 634, 649, 722, 728, 735, 762, 898, 988, 1010, 1025, 1044, 1072, 1078, 1133, 1158, 1218, 1275, 1278, 1330, 1374, 1451, 1462, 1466, 1502, 1548, 1588, 1650, 3126, 3211, 3545, 3670, 3834, 3859
Zero-point energy: 355.9 kJ/mol
Entropy at 298.15 K (vibrations below 60 cm^-1 counted as 60): 520.8 J/(mol K)
Rotational constants (GHz): 0.598, 0.334, 0.240

### CC(=O)O[C@H](C[Si](C)(C)C)P(C)C, C9H21O2PSi

34
CC(=O)O[C@H](C[Si](C)(C)C)P(C)C C9H21O2PSi
H 1.624 -0.752 2.280
C 0.780 -1.429 2.138
C 1.179 2.478 -2.010
O -0.263 1.137 0.332
H -2.571 2.125 -1.850
H 2.086 1.893 -2.154
H 1.207 3.312 -2.710
H 1.155 2.866 -0.992
C -1.348 1.147 1.127
H -1.692 3.415 -2.672
Si 0.679 -2.046 0.376
P -0.299 1.456 -2.384
H -1.034 -3.783 0.777
C 0.819 -0.641 -0.874
H 2.082 -3.592 -0.968
H -1.052 -3.275 -0.910
H -0.130 -0.906 2.433
C -1.615 2.643 -1.907
H -0.316 1.612 2.924
C -0.950 -2.919 0.116
H -1.293 -0.156 -0.904
H 2.066 -4.069 0.729
O -2.355 0.520 0.913
H -0.803 3.019 1.991
C -0.331 0.358 -0.889
H -1.407 3.118 -0.948
H -2.028 2.095 2.901
H 1.762 -0.104 -0.729
C -1.117 2.030 2.317
C 2.104 -3.212 0.055
H -1.789 -2.254 0.329
H 0.909 -2.271 2.821
H 0.879 -1.103 -1.865
H 3.063 -2.715 0.205

Vibrational wavenumbers, cm⁻¹: 23, 34, 50, 58, 66, 83, 92, 141, 153, 158, 168, 179, 184, 195, 204, 206, 220, 232, 234, 256, 274, 296, 365, 450, 466, 602, 609, 628, 669, 680, 686, 700, 705, 715, 731, 751, 796, 802, 833, 859, 865, 878, 889, 902, 942, 960, 974, 1039, 1070, 1075, 1171, 1224, 1277, 1287, 1289, 1296, 1312, 1316, 1330, 1356, 1408, 1439, 1457, 1461, 1463, 1464, 1470, 1472, 1473, 1479, 1479, 1481, 1483, 1488, 1788, 3014, 3023, 3025, 3028, 3029, 3034, 3062, 3062, 3083, 3106, 3106, 3108, 3110, 3110, 3116, 3118, 3123, 3130, 3130, 3137, 3179
Zero-point energy: 748.5 kJ/mol
Entropy at 298.15 K (vibrations below 60 cm^-1 counted as 60): 604.5 J/(mol K)
Rotational constants (GHz): 0.770, 0.430, 0.342

### CN[C@H](C)c1ccc(Cl)c([P@](C)CC(=O)O)c1C(=O)O, C13H17ClNO4P

37
CN[C@H](C)c1ccc(Cl)c([P@](C)CC(=O)O)c1C(=O)O C13H17ClNO4P
H -2.077 -3.926 2.034
C -1.332 -1.055 -0.323
C 1.194 1.789 -0.944
O 0.762 -2.397 1.612
H 0.031 2.899 -2.162
C -0.525 -1.127 -2.634
H -3.160 -1.399 3.083
Cl -2.236 -3.054 -1.954
C -0.445 0.802 1.183
H 1.381 4.702 -2.605
C -0.231 -2.868 2.128
C 0.256 -0.007 -2.412
H 1.475 4.439 -0.853
P -2.508 -1.841 0.860
C 1.694 4.001 -1.835
H -0.543 -1.615 -3.597
H -3.016 0.113 2.188
O -1.103 1.768 1.454
N 1.023 2.726 -2.056
H 2.751 0.573 -0.071
C -1.458 -3.293 1.403
O 0.477 0.330 2.041
H -1.181 -3.829 0.498
H 0.857 0.408 -3.208
H 0.471 -2.657 3.845
C -0.520 0.081 -0.135
C 2.642 1.314 -0.862
H 0.942 2.274 0.007
H -1.574 -0.650 2.878
C 0.274 0.606 -1.161
H 3.316 2.140 -0.641
H 2.941 0.864 -1.808
C -1.299 -1.631 -1.601
H 0.825 -0.518 1.718
C -2.528 -0.838 2.393
H 2.771 3.877 -1.921
O -0.345 -3.002 3.458

Vibrational wavenumbers, cm⁻¹: 28, 37, 45, 61, 72, 87, 111, 129, 140, 145, 163, 176, 189, 192, 212, 220, 247, 259, 266, 294, 307, 320, 334, 358, 396, 425, 436, 450, 475, 542, 548, 590, 620, 632, 666, 679, 702, 718, 723, 782, 792, 801, 820, 833, 836, 852, 857, 909, 915, 924, 942, 987, 1020, 1074, 1084, 1106, 1124, 1146, 1162, 1164, 1192, 1208, 1209, 1238, 1241, 1273, 1282, 1343, 1347, 1360, 1383, 1390, 1407, 1425, 1459, 1464, 1466, 1471, 1486, 1487, 1494, 1510, 1512, 1528, 1605, 1614, 1764, 1824, 2978, 2991, 3042, 3046, 3086, 3092, 3123, 3126, 3129, 3134, 3154, 3158, 3200, 3214, 3512, 3626, 3756
Zero-point energy: 762.5 kJ/mol
Entropy at 298.15 K (vibrations below 60 cm^-1 counted as 60): 631.6 J/(mol K)
Rotational constants (GHz): 0.411, 0.227, 0.180